**Conformers of CSc1ccc2cc(N(C)C)oc2c1, computed (isolated molecules, atoms numbered as in the SMILES, hydrogens last, from a machine-learned potential, ±0.1 kcal/mol)**

conformer	shape	relative energy (kcal/mol)
1	C1-S2-C3-C4 -89°; C7-C8-N9-C10 -145°	0.00
2	C1-S2-C3-C4 -75°; C7-C8-N9-C10 -8°	0.02
3	C1-S2-C3-C4 -101°; C7-C8-N9-C10 -144°	0.05
4	C1-S2-C3-C4 3°; C7-C8-N9-C10 7°	0.14